**Heats of reaction (computed, gas phase, 298.15 K, ±2 kJ/mol)**

reaction	type	ΔH (kJ/mol)
C#CCCCC#CCCl + hydrogen chloride, Cl = C#CCCCC#CC + chlorine, ClCl	reverse of the chlorination of a saturated carbon	101.8
C#CCCC(Cl)C#CC + hydrogen chloride, Cl = C#CCCCC#CC + chlorine, ClCl	reverse of the chlorination of a saturated carbon	116.8
C=CCCCC#CC = C#CCCCC#CC + hydrogen, [H][H]	reverse of the hydrogenation of the C#C bond to C=C	166.1
C#CCCCC=CC = C#CCCCC#CC + hydrogen, [H][H]	reverse of the hydrogenation of the C#C bond to C=C	160.3
propyne, C#CC + C#CCCCC = C#CCCCC#CC + methane, C	reverse of the exchange of groups with methane	-27.4
C=CCCCC=C = C#CCCCC=C + hydrogen, [H][H]	reverse of the hydrogenation of the C#C bond to C=C	165.7
C#CCCCCCCl = C#CCCCC=C + hydrogen chloride, Cl	reverse of the addition of hydrogen chloride to the C=C bond	60.6
C#CCCC(Cl)C=C + hydrogen chloride, Cl = C#CCCCC=C + chlorine, ClCl	reverse of the chlorination of a saturated carbon	128.6
acetylene, C#C + C=CCCCC = C#CCCCC=C + methane, C	reverse of the exchange of groups with methane	-32.4
C#CCCCCC = C#CCCCC=C + hydrogen, [H][H]	reverse of the hydrogenation of the C=C bond	124.4
C#CCCCC(Br)CBr = C#CCCCC=C + bromine, BrBr	reverse of the addition of bromine to the C=C bond	117.3
C#CCCCCCBr = C#CCCCC=C + hydrogen bromide, Br	reverse of the addition of hydrogen bromide to the C=C bond	69.0
C#CCCCC(C)O = C#CCCCC=C + water, O	reverse of the addition of water to the C=C bond	51.6